**Electron affinities of radicals (calculated, gas phase, 298.15 K, from a machine-learned potential, ±0.4 kcal/mol)**

radical: anion, electron affinity (kcal/mol)
[C]#CCC=CP: [C-]#CCC=CP, 71.6